## Conformers of NC/C=N\C[C@H]1CO1 (calculated, gas phase, atoms numbered as in the SMILES, hydrogens last, from a machine-learned potential, ±0.1 kcal/mol)

conformer: shape | energy above the lowest (kcal/mol)
1: H9-N1-C2-C3 58°; N1-C2-C3-N4 112°; C3-N4-C5-C6 -90°; N4-C5-C6-C7 -18°; hydrogen bond N1-H···O8 2.27 Å | 0.00
2: H9-N1-C2-C3 75°; N1-C2-C3-N4 -111°; C3-N4-C5-C6 93°; N4-C5-C6-C7 -148° | 0.79
3: H9-N1-C2-C3 73°; N1-C2-C3-N4 -141°; C3-N4-C5-C6 -86°; N4-C5-C6-C7 -18° | 1.07
4: H9-N1-C2-C3 -56°; N1-C2-C3-N4 144°; C3-N4-C5-C6 91°; N4-C5-C6-C7 -148° | 1.80
5: H9-N1-C2-C3 62°; N1-C2-C3-N4 13°; C3-N4-C5-C6 -95°; N4-C5-C6-C7 -16°; hydrogen bond N1-H···O8 2.13 Å | 2.01